Proton affinities, computed (gas phase, 298.15 K, from a machine-learned potential, ±0.5 kcal/mol):

OCCc1nccs1:

ion formed      atom  proton affinity (kcal/mol)
OCCc1[nH+]ccs1  N     225.9

OCCc1ncn[nH]1:

ion formed         atom  proton affinity (kcal/mol)
OCCc1[nH]nc[nH+]1  N     223.2
OCCc1nc[nH+][nH]1  N     213.8

OCCc1ncncn1:

ion formed       atom  proton affinity (kcal/mol)
OCCc1ncnc[nH+]1  N     215.3
OCCc1nc[nH+]cn1  N     208.1